# Bonds broken and formed (computed, isolated molecules, 298.15 K, bond dissociation enthalpies in kJ/mol, from a machine-learned potential, ±2 kJ/mol)

CC(C)(C)CC#CC[N+](=O)[O-] + chlorine (ClCl) → CC(C)(C)CC#CC(Cl)[N+](=O)[O-] + hydrogen chloride (Cl): ΔH -92.8 kJ/mol
  broken: C-H in CC(C)(C)CC#CC[N+](=O)[O-] 359.6, Cl-Cl in chlorine (ClCl) 242.0
  formed: C-Cl in CC(C)(C)CC#CC(Cl)[N+](=O)[O-] 263.3, H-Cl in hydrogen chloride (Cl) 431.1

O=Cc1c[nH]c(Cc2ccccc2)n1 + methane (C) → CCc1nc(C=O)c[nH]1 + benzene (c1ccccc1): ΔH 25.7 kJ/mol
  broken: C-C in O=Cc1c[nH]c(Cc2ccccc2)n1 386.2, C-H in methane (C) 438.0
  formed: C-C in CCc1nc(C=O)c[nH]1 327.5, C-H in benzene (c1ccccc1) 471.0

C#Cc1cccc(CCC=C)c1 + water (O) → vinyl alcohol (C=CO) + C#Cc1cccc(CC)c1: ΔH 33.3 kJ/mol
  broken: C-C in C#Cc1cccc(CCC=C)c1 421.5, O-H in water (O) 496.4
  formed: C-O in vinyl alcohol (C=CO) 458.8, C-H in C#Cc1cccc(CC)c1 425.8

CN(C)c1ccc(Cl)s1 + hydrogen chloride (Cl) → CN(CCl)c1ccc(Cl)s1 + hydrogen ([H][H]): ΔH 49.7 kJ/mol
  broken: C-H in CN(C)c1ccc(Cl)s1 379.4, Cl-H in hydrogen chloride (Cl) 431.1
  formed: C-Cl in CN(CCl)c1ccc(Cl)s1 325.4, H-H in hydrogen ([H][H]) 435.4